Computed deprotonation enthalpies (isolated molecules, 298.15 K, ±0.6 kcal/mol):

CC(C)C1CCCC(N)C1:

ion formed: atom | deprotonation enthalpy (kcal/mol)
CC(C)C1CCCC([NH-])C1: N | 394.6

CC(C)C1CCCC(O)C1:

CC(C)C1CCCC([O-])C1: O | 373.7

CC(C)C1CCCC(OS(C)(=O)=O)C1:

[CH2-]S(=O)(=O)OC1CCCC(C(C)C)C1: C | 362.9

CC(C)C1CCCC(P(=O)(O)O)C1:

CC(C)C1CCCC(P(=O)([O-])O)C1: O | 331.3

CC(C)C1CCCC(S(C)(=O)=O)C1:

[CH2-]S(=O)(=O)C1CCCC(C(C)C)C1: C | 366.1
CC(C)C1CCC[C-](S(C)(=O)=O)C1: C | 368.4